## Bonds broken and formed (calculated, isolated molecules, 298.15 K, bond dissociation enthalpies in kcal/mol, ±0.5 kcal/mol)

C=Cc1cnc(C(C)=O)nc1 + hydrogen chloride, Cl → C=Cc1cnc(C(C)=O)nc1Cl + hydrogen, [H][H]; broken C-H in C=Cc1cnc(C(C)=O)nc1 105.0, Cl-H in hydrogen chloride, Cl 103.0; formed C-Cl in C=Cc1cnc(C(C)=O)nc1Cl 90.1, H-H in hydrogen, [H][H] 104.1; ΔH 208.0 - 194.2 = 13.8 kcal/mol

C=Cc1cnc(C=O)nc1 + hydrogen peroxide, OO → C=Cc1cnc(C(=O)O)nc1 + water, O; broken C-H in C=Cc1cnc(C=O)nc1 91.5, O-O in hydrogen peroxide, OO 50.1; formed C-O in C=Cc1cnc(C(=O)O)nc1 109.7, H-O in water, O 118.6; ΔH 141.6 - 228.3 = -86.7 kcal/mol

C=Cc1cnc(CN)nc1 + bromine, BrBr → C=CBr + NCc1ncc(Br)cn1; broken C-C in C=Cc1cnc(CN)nc1 117.7, Br-Br in bromine, BrBr 46.0; formed C-Br in C=CBr 79.8, C-Br in NCc1ncc(Br)cn1 82.3; ΔH 163.7 - 162.1 = 1.6 kcal/mol

C=Cc1cnc(OC(C)=O)nc1 + hydrogen, [H][H] → C=Cc1cnc(OC=O)nc1 + methane, C; broken C-C in C=Cc1cnc(OC(C)=O)nc1 93.2, H-H in hydrogen, [H][H] 104.1; formed C-H in C=Cc1cnc(OC=O)nc1 97.3, C-H in methane, C 104.7; ΔH 197.3 - 202.0 = -4.7 kcal/mol